Vibrations, calculated (gas phase, harmonic):

CC(C)[C@H](O)/C=C\P(C)C, C8H17OP:

Vibrational wavenumbers, cm⁻¹: 36, 36, 65, 122, 130, 199, 210, 216, 219, 239, 253, 276, 303, 310, 346, 362, 442, 477, 510, 588, 686, 724, 727, 756, 831, 864, 893, 922, 936, 948, 968, 975, 1010, 1051, 1073, 1123, 1154, 1202, 1232, 1278, 1314, 1319, 1330, 1347, 1358, 1394, 1403, 1416, 1428, 1467, 1468, 1477, 1482, 1496, 1498, 1509, 1522, 1659, 3014, 3024, 3024, 3026, 3029, 3034, 3095, 3098, 3103, 3113, 3113, 3118, 3129, 3129, 3133, 3142, 3837
Zero-point energy: 148.3 kcal/mol
Entropy at 298.15 K (vibrations below 60 cm^-1 counted as 60): 481.0 J/(mol K)
Rotational constants (GHz): 1.887, 0.591, 0.511

CC(C)[C@H](O)/C=C\[S@](C)=O, C7H14O2S:

Vibrational wavenumbers, cm⁻¹: 55, 68, 87, 141, 215, 220, 239, 250, 262, 278, 312, 351, 357, 397, 466, 495, 538, 637, 683, 712, 791, 798, 839, 908, 936, 963, 968, 983, 990, 999, 1082, 1109, 1149, 1162, 1201, 1228, 1285, 1332, 1350, 1369, 1382, 1384, 1405, 1420, 1457, 1473, 1494, 1496, 1498, 1511, 1520, 1653, 3020, 3024, 3029, 3043, 3043, 3097, 3103, 3115, 3137, 3139, 3153, 3162, 3165, 3528
Zero-point energy: 128.2 kcal/mol
Entropy at 298.15 K (vibrations below 60 cm^-1 counted as 60): 446.9 J/(mol K)
Rotational constants (GHz): 2.089, 0.696, 0.649